Calculated enthalpies of homolysis of NS(=O)(=O)c1nc[nH]n1 (isolated molecules, 298.15 K, ±2 kJ/mol)

bond: radicals formed, enthalpy of homolysis (kJ/mol)
C-H: NS(=O)(=O)c1n[c][nH]n1 + [H], 498.5
N-H: NS(=O)(=O)C1=N[N]C=N1 + [H], 463.4
N-H: [NH]S(=O)(=O)c1nc[nH]n1 + [H], 453.1
C-S: N[S](=O)=O + [c]1nc[nH]n1, 354.8
N-S: [NH2] + O=[S](=O)c1nc[nH]n1, 333.6